**Enthalpies of isomers (calculated, isolated molecules, 298.15 K, ±0.3 kcal/mol)**

**C15H25BrO2S**

isomer: enthalpy above the lowest of these (kcal/mol)
CC[C@@](C)(Br)C[C@](C)(CC(C)=O)[C@]1(C=O)CCSC1: 0.0
CC[C@@](C)(Br)C[C@](C)(CC(C)=O)[C@@]1(C=O)CCSC1: 0.1
CC[C@@](C)(Br)C[C@@](C)(CC(C)=O)[C@@]1(C=O)CCSC1: 0.9
CC[C@@](C)(Br)C[C@@](C)(CC(C)=O)[C@]1(C=O)CCSC1: 1.4

**C11H17BrS**

Br[C@@]12CCCC[C@@H]1[C@H]1CCC[C@H]1S2: 0.0
Br[C@@]12CCCC[C@@H]1[C@@H]1CCC[C@@H]1S2: 4.0
Br[C@@]12CCCC[C@@H]1[C@@H]1CCC[C@H]1S2: 7.3
Br[C@@]12CCCC[C@@H]1[C@H]1CCC[C@@H]1S2: 7.4